# Electron affinities of radicals, calculated (gas phase, 298.15 K, machine-learned potential, ±0.5 kcal/mol)

radical	anion	electron affinity (kcal/mol)
C=CC([N]C=COC(F)(F)F)SC	C=CC([N-]C=COC(F)(F)F)SC	48.6
C=C[C](NC=COC)C(N)=O	C=C[C-](NC=COC)C(N)=O	35.7
C=CC([N]C=COC)C(N)=O	C=CC([N-]C=COC)C(N)=O	36.8
C=CC(NC=COC)C([NH])=O	C=CC(NC=COC)C([NH-])=O	75.3